Enthalpies of isomers, computed (gas phase, 298.15 K, machine-learned potential, ±0.01 eV)

C3H6BrNS:

isomer: ΔH relative to the lowest isomer listed (eV)
SC/N=C/CBr: 0.000
SC/N=C\CBr: 0.149

C8H12F3NO2:

C=C[C@H](CCO)N/C=C\OC(F)(F)F: 0.000
C=C[C@H](CCO)N/C=C/OC(F)(F)F: 0.065

C15H16O2:

C#CC[C@H](C=C)O/C=C\c1ccc(OC)cc1: 0.000
C#CC[C@H](C=C)O/C=C/c1ccc(OC)cc1: 0.055

C12H14BrClN2O:

O=C(N[C@@H]1CC[C@](Cl)(Br)CC1)c1ccccn1: 0.000
O=C(N[C@@H]1CC[C@@](Cl)(Br)CC1)c1ccccn1: 0.004

C8H11BrO2:

O=C(/C=C(\O)Br)CC1CCC1: 0.000
O=C(/C=C(/O)Br)CC1CCC1: 0.502

C16H16O:

Cc1ccc([C@H]2O[C@H]2Cc2ccccc2)cc1: 0.000
Cc1ccc([C@H]2O[C@@H]2Cc2ccccc2)cc1: 0.004

C6H11FO2:

OC[C@H]1CCC[C@H](F)O1: 0.000
OC[C@H]1CCC[C@@H](F)O1: 0.085

C7H12O3:

C=C(C)[C@H](O)[C@@H](O)CC=O: 0.000
C=C(C)[C@H](O)[C@H](O)CC=O: 0.035